Vibrations of C(=N/c1cccc2cccnc12)/[C@@H]1CCCc2nnncc21, C17H15N5 (calculated, isolated molecules, harmonic)

Frequencies (harmonic, cm-1): 26, 33, 44, 78, 90, 125, 134, 172, 178, 242, 266, 283, 328, 351, 392, 422, 431, 446, 453, 470, 479, 499, 515, 542, 568, 599, 616, 624, 658, 697, 713, 765, 773, 804, 813, 820, 845, 859, 869, 881, 895, 915, 944, 956, 969, 970, 985, 986, 1000, 1026, 1045, 1060, 1070, 1089, 1093, 1114, 1127, 1150, 1169, 1184, 1214, 1220, 1227, 1258, 1261, 1266, 1272, 1291, 1316, 1339, 1354, 1367, 1374, 1382, 1402, 1409, 1423, 1429, 1457, 1475, 1495, 1498, 1503, 1538, 1581, 1603, 1617, 1637, 1656, 1722, 3022, 3035, 3041, 3059, 3089, 3093, 3096, 3105, 3158, 3181, 3182, 3189, 3192, 3206, 3212
Zero-point energy: 184.6 kcal/mol
Entropy at 298.15 K (vibrations below 60 cm^-1 counted as 60): 545.7 J/(mol K)
Rotational constants (GHz): 0.504, 0.210, 0.173